# Computed enthalpies of homolysis of CC(=O)NC1CC(C#N)OC1=O (gas phase, 298.15 K, from a machine-learned potential, ±0.02 eV)

bond,radicals formed,enthalpy of homolysis (eV)
C-C,CC(=O)NC1C[CH]OC1=O + [C]#N,4.883
N-H,CC(=O)[N]C1CC(C#N)OC1=O + hydrogen atom ([H]),4.708
C-H,CC(=O)NC1[CH]C(C#N)OC1=O + hydrogen atom ([H]),4.461
C-H,[CH2]C(=O)NC1CC(C#N)OC1=O + hydrogen atom ([H]),4.269
C-N,acetyl radical (C[C]=O) + N#CC1CC([NH])C(=O)O1,4.198
C-N,CC([NH])=O + N#CC1C[CH]C(=O)O1,3.960
C-C,methyl radical ([CH3]) + N#CC1CC(N[C]=O)C(=O)O1,3.918
C-H,CC(=O)NC1C[C](C#N)OC1=O + hydrogen atom ([H]),3.877
C-H,CC(=O)N[C]1CC(C#N)OC1=O + hydrogen atom ([H]),3.646